Calculated forces (±9 kJ/mol/nm), one bond to hydrogen stretched or pressed. Atoms in the order of the SMILES, hydrogens last

molecule,bond,relaxed length (nm),length (nm),"force on H, away from its neighbour (kJ/mol/nm)",energy above the relaxed shape (kJ/mol)
OCC/C=C/C=C\C=C/F,C8–H20,0.1080,0.0950,6490,37.1